**Electron affinities of radicals (calculated, gas phase, 298.15 K, from a machine-learned potential, ±2 kJ/mol)**

| radical | anion | electron affinity (kJ/mol) |
| --- | --- | --- |
| [CH2]C(=O)CC=CC(=O)CNC(C)=O | [CH2-]C(=O)CC=CC(=O)CNC(C)=O | 252 |
| CC(=O)[CH]C=CC(=O)CNC(C)=O | CC(=O)[CH-]C=CC(=O)CNC(C)=O | 277 |
| CC(=O)CC=CC(=O)[CH]NC(C)=O | CC(=O)CC=CC(=O)[CH-]NC(C)=O | 213 |
| CC(=O)CC=CC(=O)C[N]C(C)=O | CC(=O)CC=CC(=O)C[N-]C(C)=O | 319 |
| [CH2]C(=O)CC(O)CC#N | [CH2-]C(=O)CC(O)CC#N | 265 |
| CC(=O)[CH]C(O)CC#N | CC(=O)[CH-]C(O)CC#N | 259 |
| CC(=O)CC([O])CC#N | CC(=O)CC([O-])CC#N | 291 |
| CC(=O)CC(O)[CH]C#N | CC(=O)CC(O)[CH-]C#N | 198 |
| [CH2]S(=O)(=O)CNS(=O)(=O)CO | [CH2-]S(=O)(=O)CNS(=O)(=O)CO | 315 |
| CS(=O)(=O)[CH]NS(=O)(=O)CO | CS(=O)(=O)[CH-]NS(=O)(=O)CO | 262 |
| CS(=O)(=O)C[N]S(=O)(=O)CO | CS(=O)(=O)C[N-]S(=O)(=O)CO | 392 |
| CS(=O)(=O)CNS(=O)(=O)[CH]O | CS(=O)(=O)CNS(=O)(=O)[CH-]O | 203 |
| CS(=O)(=O)CNS(=O)(=O)C[O] | CS(=O)(=O)CNS(=O)(=O)C[O-] | 363 |
| [CH2]C(=O)CN(C)C(=O)CS | [CH2-]C(=O)CN(C)C(=O)CS | 241 |
| CC(=O)[CH]N(C)C(=O)CS | CC(=O)[CH-]N(C)C(=O)CS | 220 |
| CC(=O)CN(C)C(=O)[CH]S | CC(=O)CN(C)C(=O)[CH-]S | 175 |
| CC(=O)CN(C)C(=O)C[S] | CC(=O)CN(C)C(=O)C[S-] | 267 |